Computed reaction thermochemistry (isolated molecules, 298.15 K, ±0.04 eV)

reaction: reaction enthalpy (eV) | ΔG (eV) | log10 K
COC(=O)c1ccc2ccc(F)cc2n1 + ClCl -> O=C(OCCl)c1ccc2ccc(F)cc2n1 + Cl: -1.210 | -1.168 | 19.7
COC(=O)c1ccc2ccc(F)cc2n1 + O -> CO + O=C(O)c1ccc2ccc(F)cc2n1: 0.075 | 0.035 | -0.6
COC(=O)c1ccc2ccc(F)cc2n1 + O[N+](=O)[O-] -> COC(=O)c1ccc2ccc(F)c([N+](=O)[O-])c2n1 + O: -0.857 | -0.809 | 13.7
COC(=O)c1ccc2ccc(F)cc2n1 + ClCl -> COC(=O)c1cc(Cl)c2ccc(F)cc2n1 + Cl: -1.253 | -1.228 | 20.8
COC(=O)c1ccc2ccc(N)cc2n1 + ClCl -> COC(=O)c1nc2cc(N)ccc2cc1Cl + Cl: -1.041 | -1.028 | 17.4
COC(=O)c1ccc2ccc(N)cc2n1 + ClCl -> Nc1ccc2ccc(C(=O)OCCl)nc2c1 + Cl: -1.223 | -1.182 | 20.0
COC(=O)c1ccc2ccc(N)cc2n1 + C -> COC=O + Cc1ccc2ccc(N)cc2n1: 0.241 | 0.117 | -2.0
COC(=O)c1ccc2ccc(N)cc2n1 + O[N+](=O)[O-] -> COC(=O)c1ccc2c([N+](=O)[O-])cc(N)cc2n1 + O: -1.143 | -1.079 | 18.2
COC(=O)c1ccc2ccc(NC(C)=O)cc2n1 + C -> CC + COC(=O)c1ccc2ccc(NC=O)cc2n1: 0.381 | 0.376 | -6.4
COC(=O)c1ccc2ccc(NC(C)=O)cc2n1 + O[N+](=O)[O-] -> COC(=O)c1ccc2c([N+](=O)[O-])cc(NC(C)=O)cc2n1 + O: -1.106 | -1.043 | 17.6
COC(=O)c1ccc2ccc(NC(C)=O)cc2n1 + O[N+](=O)[O-] -> COC(=O)c1ccc2ccc(NC(C)=O)c([N+](=O)[O-])c2n1 + O: -1.080 | -1.003 | 17.0
COC(=O)c1ccc2ccc(NC(C)=O)cc2n1 + O -> CC(=O)O + COC(=O)c1ccc2ccc(N)cc2n1: 0.031 | -0.031 | 0.5
COC(=O)c1ccc2ccc(NC(C)=O)nc2c1 + ClCl -> COC(=O)c1ccc2ccc(NC(=O)CCl)nc2c1 + Cl: -1.132 | -1.080 | 18.3
COC(=O)c1ccc2ccc(NC(C)=O)nc2c1 + O -> CC(=O)O + COC(=O)c1ccc2ccc(N)nc2c1: 0.032 | -0.031 | 0.5
COC(=O)c1ccc2ccc(NC(C)=O)nc2c1 + O -> CC(=O)Nc1ccc2ccc(C(=O)O)cc2n1 + CO: 0.216 | 0.163 | -2.8
COC(=O)c1ccc2ccc(NC(C)=O)nc2c1 + ClCl -> COC(=O)c1cc2nc(NC(C)=O)ccc2cc1Cl + Cl: -1.020 | -0.994 | 16.8